Conformers of N#CC/C(=C\B(O)O)C1CC1, calculated (isolated molecules, atoms numbered as in the SMILES, hydrogens last, machine-learned potential, ±0.1 kcal/mol)

conformer  shape                                                                                        relative energy (kcal/mol)
1          C2-C3-C4-C5 123°; C4-C5-B6-O7 6°; C5-B6-O7-H15 -179°; C5-B6-O8-H16 1°; C3-C4-C9-C10 -158°    0.00
2          C2-C3-C4-C5 94°; C4-C5-B6-O7 6°; C5-B6-O7-H15 -179°; C5-B6-O8-H16 1°; C3-C4-C9-C10 27°       0.09
3          C2-C3-C4-C5 -82°; C4-C5-B6-O7 -141°; C5-B6-O7-H15 -178°; C5-B6-O8-H16 10°; C3-C4-C9-C10 40°  1.00